**Conformers (computed, gas phase, atoms numbered as in the SMILES, hydrogens last, ±0.4 kJ/mol)**

CC(C)(CNN)N1CC[C@H]2CN[C@@H](N)C[C@@H]21:

{"conformer": "1", "shape": "C1-C2-C4-N5 -62°; C2-C4-N5-N6 -77°; C4-N5-N6-H26 -161°; C1-C2-N7-C8 -176°; N12-C13-N14-H37 -61°; C9 on C10 equatorial; N14 on C13 axial; N7 on C16 equatorial", "energy_above_the_lowest_kj_per_mol": 0.00}
{"conformer": "2", "shape": "C1-C2-C4-N5 -50°; C2-C4-N5-N6 -81°; C4-N5-N6-H26 164°; C1-C2-N7-C8 -174°; N12-C13-N14-H37 -66°; C9 on C10 equatorial; N14 on C13 axial; N7 on C16 equatorial; hydrogen bond N6-H···N7 2.10 Å", "energy_above_the_lowest_kj_per_mol": 5.22}
{"conformer": "3", "shape": "C1-C2-C4-N5 -39°; C2-C4-N5-N6 173°; C4-N5-N6-H26 -157°; C1-C2-N7-C8 -55°; N12-C13-N14-H37 -70°; C9 on C10 equatorial; N14 on C13 axial; N7 on C16 equatorial", "energy_above_the_lowest_kj_per_mol": 6.01}
{"conformer": "4", "shape": "C1-C2-C4-N5 56°; C2-C4-N5-N6 -176°; C4-N5-N6-H26 -82°; C1-C2-N7-C8 159°; N12-C13-N14-H37 -65°; C9 on C10 equatorial; N14 on C13 axial; N7 on C16 equatorial", "energy_above_the_lowest_kj_per_mol": 14.83}
{"conformer": "5", "shape": "C1-C2-C4-N5 60°; C2-C4-N5-N6 81°; C4-N5-N6-H26 -92°; C1-C2-N7-C8 43°; N12-C13-N14-H37 -67°; C9 on C10 equatorial; N14 on C13 axial; N7 on C16 equatorial", "energy_above_the_lowest_kj_per_mol": 15.48}

CC(C)(CNN)O[C@](Br)(c1nnsn1)c1nsnc1S(C)(=O)=O:

{"conformer": "1", "shape": "C1-C2-C4-N5 167°; C2-C4-N5-N6 160°; C4-N5-N6-H33 -161°; C1-C2-O7-C8 101°; C2-O7-C8-Br9 -63°; hydrogen bond N5-H···O23 2.19 Å", "energy_above_the_lowest_kj_per_mol": 0.00}
{"conformer": "2", "shape": "C1-C2-C4-N5 65°; C2-C4-N5-N6 176°; C4-N5-N6-H33 -81°; C1-C2-O7-C8 99°; C2-O7-C8-Br9 -54°", "energy_above_the_lowest_kj_per_mol": 6.12}
{"conformer": "3", "shape": "C1-C2-C4-N5 174°; C2-C4-N5-N6 -176°; C4-N5-N6-H33 -89°; C1-C2-O7-C8 29°; C2-O7-C8-Br9 -74°; hydrogen bond N5-H···O23 2.30 Å; hydrogen bond N6-H···O22 2.23 Å", "energy_above_the_lowest_kj_per_mol": 9.83}
{"conformer": "4", "shape": "C1-C2-C4-N5 -60°; C2-C4-N5-N6 -171°; C4-N5-N6-H33 -31°; C1-C2-O7-C8 78°; C2-O7-C8-Br9 77°", "energy_above_the_lowest_kj_per_mol": 15.43}
{"conformer": "5", "shape": "C1-C2-C4-N5 60°; C2-C4-N5-N6 -168°; C4-N5-N6-H33 79°; C1-C2-O7-C8 136°; C2-O7-C8-Br9 68°; hydrogen bond N5-H···O22 1.97 Å", "energy_above_the_lowest_kj_per_mol": 16.59}

CC(C)(CNN)c1ccc(CCCn2ccnn2)cc1:

{"conformer": "1", "shape": "C1-C2-C4-N5 -65°; C2-C4-N5-N6 -175°; C4-N5-N6-H30 31°; C1-C2-C7-C8 -179°; C9-C10-C11-C12 -65°", "energy_above_the_lowest_kj_per_mol": 0.00}
{"conformer": "2", "shape": "C1-C2-C4-N5 179°; C2-C4-N5-N6 91°; C4-N5-N6-H30 -84°; C1-C2-C7-C8 -133°; C9-C10-C11-C12 63°", "energy_above_the_lowest_kj_per_mol": 2.50}
{"conformer": "3", "shape": "C1-C2-C4-N5 -64°; C2-C4-N5-N6 -178°; C4-N5-N6-H30 85°; C1-C2-C7-C8 3°; C9-C10-C11-C12 -116°", "energy_above_the_lowest_kj_per_mol": 2.99}
{"conformer": "4", "shape": "C1-C2-C4-N5 -64°; C2-C4-N5-N6 -174°; C4-N5-N6-H30 -85°; C1-C2-C7-C8 -179°; C9-C10-C11-C12 -90°", "energy_above_the_lowest_kj_per_mol": 5.29}
{"conformer": "5", "shape": "C1-C2-C4-N5 58°; C2-C4-N5-N6 -180°; C4-N5-N6-H30 -85°; C1-C2-C7-C8 55°; C9-C10-C11-C12 -77°", "energy_above_the_lowest_kj_per_mol": 7.22}